Reaction enthalpies from bond strengths (computed, gas phase, 298.15 K, bond dissociation enthalpies in kcal/mol, machine-learned potential, ±0.5 kcal/mol):

CC(=O)NCNS(=O)(=O)CC(N)=O + hydrogen, [H][H] -> acetaldehyde, CC=O + NCNS(=O)(=O)CC(N)=O: ΔH 13.2 kcal/mol
  broken: C-N in CC(=O)NCNS(=O)(=O)CC(N)=O 101.1, H-H in hydrogen, [H][H] 104.1
  formed: C-H in acetaldehyde, CC=O 89.1, N-H in NCNS(=O)(=O)CC(N)=O 102.9

2-chloropyridine, Clc1ccccn1 + chlorine, ClCl -> hydrogen chloride, Cl + Clc1cccnc1Cl: ΔH -26.4 kcal/mol
  broken: H-C in 2-chloropyridine, Clc1ccccn1 114.5, Cl-Cl in chlorine, ClCl 57.8
  formed: H-Cl in hydrogen chloride, Cl 103.0, C-Cl in Clc1cccnc1Cl 95.7